## Conformers, calculated (isolated molecules, atoms numbered as in the SMILES, hydrogens last, ±0.4 kJ/mol)

### O=C(NC1CCCCC1)[C@H]1CCC[C@@H]2CNCNC[C@H]2C1

conformer	shape	ΔE (kJ/mol)
1	O1-C2-N3-C4 -3°; C2-N3-C4-C5 157°; O1-C2-C10-C11 -54°; N3 on C4 equatorial	0.00
2	O1-C2-N3-C4 -7°; C2-N3-C4-C5 157°; O1-C2-C10-C11 113°; N3 on C4 equatorial	4.86
3	O1-C2-N3-C4 -2°; C2-N3-C4-C5 163°; O1-C2-C10-C11 -52°; N3 on C4 axial	7.41
4	O1-C2-N3-C4 -1°; C2-N3-C4-C5 159°; O1-C2-C10-C11 155°; N3 on C4 axial	10.79
5	O1-C2-N3-C4 -2°; C2-N3-C4-C5 -81°; O1-C2-C10-C11 -55°; N3 on C4 equatorial	17.12

### O=C(NC1CCCCC1)C1CCCCC1

conformer	shape	ΔE (kJ/mol)
1	O1-C2-N3-C4 3°; C2-N3-C4-C5 -156°; O1-C2-C10-C11 60°; N3 on C4 equatorial; C2 on C10 equatorial	0.00
2	O1-C2-N3-C4 -1°; C2-N3-C4-C5 -77°; O1-C2-C10-C11 62°; N3 on C4 axial; C2 on C10 equatorial	3.70
3	O1-C2-N3-C4 4°; C2-N3-C4-C5 -160°; O1-C2-C10-C11 54°; N3 on C4 axial; C2 on C10 equatorial	3.71
4	O1-C2-N3-C4 5°; C2-N3-C4-C5 76°; O1-C2-C10-C11 127°; N3 on C4 equatorial; C2 on C10 equatorial	5.91
5	O1-C2-N3-C4 3°; C2-N3-C4-C5 -64°; O1-C2-C10-C11 -67°; N3 on C4 equatorial; C2 on C10 equatorial	7.12

### O=C(NC1CCCCC1)[C@H]1CNc2ncccc21

conformer	shape	ΔE (kJ/mol)
1	O1-C2-N3-C4 5°; C2-N3-C4-C5 -83°; O1-C2-C10-C11 144°; N3 on C4 equatorial	0.00
2	O1-C2-N3-C4 -1°; C2-N3-C4-C5 -148°; O1-C2-C10-C11 63°; N3 on C4 equatorial	1.15
3	O1-C2-N3-C4 -5°; C2-N3-C4-C5 156°; O1-C2-C10-C11 -28°; N3 on C4 equatorial	5.70
4	O1-C2-N3-C4 5°; C2-N3-C4-C5 61°; O1-C2-C10-C11 145°; N3 on C4 equatorial	6.36
5	O1-C2-N3-C4 6°; C2-N3-C4-C5 77°; O1-C2-C10-C11 -95°; N3 on C4 equatorial	12.29

### O=C(NC1CCCCC1)N1CCC[C@H]2NCCC[C@H]21

conformer	shape	ΔE (kJ/mol)
1	O1-C2-N3-C4 -12°; C2-N3-C4-C5 164°; O1-C2-N10-C11 7°	0.00
2	O1-C2-N3-C4 -11°; C2-N3-C4-C5 164°; O1-C2-N10-C11 -164°	3.22
3	O1-C2-N3-C4 -8°; C2-N3-C4-C5 81°; O1-C2-N10-C11 -163°	4.01
4	O1-C2-N3-C4 -12°; C2-N3-C4-C5 161°; O1-C2-N10-C11 -2°	8.67
5	O1-C2-N3-C4 -8°; C2-N3-C4-C5 164°; O1-C2-N10-C11 -177°	10.23

### O=C(NC1CCCCC1)N1CNc2cc3nc[nH]c3cc21

conformer	shape	ΔE (kJ/mol)
1	O1-C2-N3-C4 13°; C2-N3-C4-C5 -163°; O1-C2-N10-C11 170°; N3 on C4 equatorial	0.00
2	O1-C2-N3-C4 9°; C2-N3-C4-C5 75°; O1-C2-N10-C11 -3°; N3 on C4 equatorial	1.80
3	O1-C2-N3-C4 8°; C2-N3-C4-C5 -80°; O1-C2-N10-C11 -3°; N3 on C4 equatorial	3.35
4	O1-C2-N3-C4 9°; C2-N3-C4-C5 74°; O1-C2-N10-C11 -172°; N3 on C4 axial	3.54
5	O1-C2-N3-C4 11°; C2-N3-C4-C5 74°; O1-C2-N10-C11 -8°; N3 on C4 axial	5.01

### O=C(NC1CCCCC1)N1CO[C@H]2CCC[C@H]2[C@H]2CCC[C@@H]21

conformer	shape	ΔE (kJ/mol)
1	O1-C2-N3-C4 13°; C2-N3-C4-C5 75°; O1-C2-N10-C11 11°; N3 on C4 equatorial	0.00
2	O1-C2-N3-C4 -10°; C2-N3-C4-C5 162°; O1-C2-N10-C11 12°; N3 on C4 equatorial	0.92
3	O1-C2-N3-C4 -8°; C2-N3-C4-C5 161°; O1-C2-N10-C11 -147°; N3 on C4 equatorial	4.97
4	O1-C2-N3-C4 -5°; C2-N3-C4-C5 81°; O1-C2-N10-C11 -147°; N3 on C4 equatorial	6.31
5	O1-C2-N3-C4 8°; C2-N3-C4-C5 -67°; O1-C2-N10-C11 9°; N3 on C4 equatorial	8.58